## Computed enthalpies of isomers (isolated molecules, 298.15 K, machine-learned potential, ±0.9 kJ/mol)

### C8H9NO2

isomer: enthalpy above the lowest of these (kJ/mol)
- c1coc(N2C[C@H]2[C@@H]2CO2)c1: 0.0
- c1coc(N2C[C@H]2[C@H]2CO2)c1: 0.9

### C7H12O2Si

- C=CCCOC(=O)/C=C\[SiH3]: 0.0
- C=CCCOC(=O)/C=C/[SiH3]: 3.3

### C8H10O2

- O=CC(C=O)/C=C\C1CC1: 0.0
- O=CC(C=O)/C=C/C1CC1: 1.8

### C10H18O

- C=C[C@H](O/C=C\CC)C(C)C: 0.0
- C=C[C@H](O/C=C/CC)C(C)C: 1.2